Calculated conformers (gas phase, atoms numbered as in the SMILES, hydrogens last, from a machine-learned potential, ±0.004 eV)

**N[C@H]1C[C@@H]2NCO[C@@H]12**

conformer,shape,ΔE (eV)
1,H9-N1-C2-C3 84°,0.000
2,H9-N1-C2-C3 -54°,0.021
3,H9-N1-C2-C3 -163°,0.043
4,H9-N1-C2-C3 -173°,0.049

**N[C@H]1C[C@H]2OCN[C@@]23[C@H](C=O)SCC[C@@]3(N)S1**

conformer,shape,ΔE (eV)
1,H18-N1-C2-C3 -65°; C8-C9-C10-O11 -92°; C14-C15-N16-H33 -67°; N1 on C2 equatorial; O5 on C4 equatorial; N7 on C8 equatorial; C9 on C8 axial; C14 on C15 equatorial; N16 on C15 axial; N7 on C8 axial; C4 on C8 equatorial; C10 on C9 equatorial; N16 on C15 equatorial; S17 on C15 axial,0.000
2,H18-N1-C2-C3 -66°; C8-C9-C10-O11 -92°; C14-C15-N16-H33 156°; N1 on C2 equatorial; O5 on C4 equatorial; N7 on C8 equatorial; C9 on C8 axial; C14 on C15 equatorial; N16 on C15 axial; N7 on C8 axial; C4 on C8 equatorial; C10 on C9 equatorial; N16 on C15 equatorial; S17 on C15 axial,0.115
3,H18-N1-C2-C3 166°; C8-C9-C10-O11 122°; C14-C15-N16-H33 -65°; N1 on C2 equatorial; O5 on C4 equatorial; N7 on C8 equatorial; C9 on C8 axial; C14 on C15 equatorial; N16 on C15 axial; N7 on C8 axial; C4 on C8 equatorial; C10 on C9 equatorial; N16 on C15 equatorial; S17 on C15 axial,0.189
4,H18-N1-C2-C3 174°; C8-C9-C10-O11 -91°; C14-C15-N16-H33 157°; N1 on C2 equatorial; O5 on C4 equatorial; N7 on C8 equatorial; C9 on C8 axial; C14 on C15 equatorial; N16 on C15 axial; N7 on C8 axial; C4 on C8 equatorial; C10 on C9 equatorial; N16 on C15 equatorial; S17 on C15 axial,0.239
5,H18-N1-C2-C3 175°; C8-C9-C10-O11 -101°; C14-C15-N16-H33 48°,0.274